Computed enthalpies of isomers (isolated molecules, 298.15 K)

**C8H12O3 (±0.2 kcal/mol)**

isomer: enthalpy above the lowest of these (kcal/mol)
CC(=O)[C@@H]1C[C@@H](O)CCC1=O: 1.1
CC(=O)[C@@H]1C[C@H](O)CCC1=O: 0.0

**C8H16O2S (±0.5 kcal/mol)**

COCC(=S)OCC(C)(C)C: 21.8
CC(C)(C)[C@@H](O)CC(=O)CS: 0.0

**C8H5NO (±0.5 kcal/mol)**

C#CCc1ccc(C#N)o1: 54.6
C#Cc1cccc(C=O)n1: 38.1
N#Cc1ccccc1C=O: 0.8
N#Cc1ccc(C=O)cc1: 0.0
C#Cc1ccc(CC#N)o1: 50.4

**C9H7FO (±0.5 kcal/mol)**

C#Cc1cccc(OCF)c1: 4.8
OC=C=Cc1ccc(F)cc1: 0.0

**C16H26NO4PS (±0.3 kcal/mol)**

COC(=O)[C@@H]1OCC[C@@H](C(=O)[C@@H]2C[C@H]3C[C@@H](P(C)C)[C@@H]3CN2)S1: 7.4
COC(=O)[C@@H]1OCC[C@@H](C(=O)[C@H]2C[C@H]3C[C@H](P(C)C)[C@@H]3CN2)S1: 6.9
COC(=O)[C@@H]1OCC[C@@H](C(=O)[C@@H]2C[C@@H]3C[C@H](P(C)C)[C@@H]3CN2)S1: 0.0
COC(=O)[C@@H]1OCC[C@@H](C(=O)[C@@H]2C[C@H]3C[C@H](P(C)C)[C@@H]3CN2)S1: 10.4

**C10H18F2N2O3S (±0.3 kcal/mol)**

CCO[C@@]1(C(F)F)CC[C@]2(S(N)(=O)=O)CCN[C@@H]21: 0.3
CCO[C@@]1(C(F)F)CC[C@@]2(S(N)(=O)=O)CCN[C@@H]21: 17.2
CCO[C@@]1(C(F)F)CC[C@@]2(S(N)(=O)=O)CCN[C@H]21: 0.0
CCO[C@@]1(C(F)F)CC[C@]2(S(N)(=O)=O)CCN[C@H]21: 13.6

**C9H7NO (±0.2 kcal/mol)**

C#Cc1ccccc1/C=N\O: 2.7
C#Cc1ccccc1/C=N/O: 0.0

**C10H14BrFN4O (±0.3 kcal/mol)**

CN[C@@H]1c2[nH]c(Br)nc2[C@@H](C)C[C@@]1(F)C(N)=O: 0.0
CN[C@@H]1c2[nH]c(Br)nc2[C@H](C)C[C@@]1(F)C(N)=O: 1.1
CN[C@@H]1c2[nH]c(Br)nc2[C@@H](C)C[C@]1(F)C(N)=O: 3.8
CN[C@@H]1c2[nH]c(Br)nc2[C@H](C)C[C@]1(F)C(N)=O: 2.5